Vibrations, calculated (isolated molecules, harmonic)

**C1COCC[C@H]2CC[C@@H]2C1, C9H16O**

Vibrational wavenumbers, cm⁻¹: 71, 104, 177, 208, 271, 290, 321, 370, 435, 461, 468, 508, 617, 737, 794, 825, 861, 872, 906, 920, 951, 960, 982, 1012, 1026, 1063, 1076, 1113, 1137, 1146, 1167, 1195, 1201, 1221, 1251, 1254, 1262, 1272, 1287, 1297, 1313, 1320, 1340, 1366, 1393, 1405, 1406, 1420, 1428, 1475, 1476, 1486, 1488, 1504, 1509, 1520, 3000, 3002, 3009, 3012, 3016, 3026, 3037, 3048, 3051, 3053, 3054, 3062, 3072, 3078, 3107, 3119
Zero-point energy: 149.7 kcal/mol
Entropy at 298.15 K (vibrations below 60 cm^-1 counted as 60): 392.1 J/(mol K)
Rotational constants (GHz): 1.918, 1.222, 0.806

**FC(F)(F)O[C@]12CCCC[C@H]1CCCNC2, C11H18F3NO**

Vibrational wavenumbers, cm⁻¹: 60, 75, 109, 130, 145, 173, 194, 218, 255, 311, 321, 332, 363, 378, 404, 429, 440, 469, 492, 532, 576, 592, 623, 638, 692, 714, 778, 794, 823, 839, 868, 884, 895, 933, 948, 977, 982, 986, 1002, 1042, 1067, 1093, 1101, 1120, 1137, 1145, 1172, 1176, 1187, 1212, 1227, 1252, 1265, 1280, 1289, 1294, 1316, 1316, 1337, 1352, 1375, 1376, 1381, 1385, 1395, 1398, 1402, 1417, 1426, 1483, 1492, 1494, 1495, 1501, 1510, 1514, 1526, 1529, 2994, 3008, 3023, 3031, 3034, 3037, 3039, 3044, 3052, 3064, 3074, 3077, 3082, 3084, 3088, 3101, 3106, 3576
Zero-point energy: 183.5 kcal/mol
Entropy at 298.15 K (vibrations below 60 cm^-1 counted as 60): 486.7 J/(mol K)
Rotational constants (GHz): 0.699, 0.504, 0.373

**FC(F)(F)O[C@]12CCCC[C@@H]1CCCNC2, C11H18F3NO**

Vibrational wavenumbers, cm⁻¹: 36, 85, 126, 130, 140, 179, 198, 249, 275, 295, 298, 342, 361, 382, 412, 443, 466, 482, 503, 518, 556, 572, 616, 633, 701, 745, 773, 806, 827, 855, 869, 893, 897, 902, 932, 967, 988, 1003, 1016, 1047, 1082, 1094, 1112, 1131, 1140, 1152, 1161, 1175, 1186, 1208, 1225, 1242, 1256, 1264, 1281, 1297, 1310, 1326, 1335, 1356, 1371, 1376, 1382, 1387, 1391, 1400, 1405, 1414, 1433, 1484, 1488, 1491, 1493, 1497, 1499, 1504, 1510, 1511, 2949, 2996, 3018, 3026, 3031, 3033, 3036, 3045, 3054, 3071, 3075, 3077, 3082, 3082, 3085, 3096, 3109, 3565
Zero-point energy: 183.4 kcal/mol
Entropy at 298.15 K (vibrations below 60 cm^-1 counted as 60): 483.2 J/(mol K)
Rotational constants (GHz): 0.706, 0.462, 0.365

**N#CCN(C=O)CC(=O)O, C5H6N2O3**

Vibrational wavenumbers, cm⁻¹: 31, 43, 61, 112, 178, 270, 289, 339, 351, 366, 462, 504, 522, 648, 661, 722, 875, 920, 943, 986, 1018, 1027, 1174, 1211, 1258, 1324, 1333, 1380, 1426, 1441, 1452, 1470, 1488, 1766, 1824, 2298, 3000, 3062, 3065, 3116, 3134, 3769
Zero-point energy: 73.4 kcal/mol
Entropy at 298.15 K (vibrations below 60 cm^-1 counted as 60): 419.1 J/(mol K)
Rotational constants (GHz): 1.522, 1.061, 0.750

**OCC/C=C/c1ccc(F)cc1, C10H11FO**

Vibrational wavenumbers, cm⁻¹: 18, 52, 69, 116, 164, 198, 292, 314, 363, 375, 395, 420, 441, 490, 536, 562, 645, 721, 780, 817, 827, 854, 870, 882, 928, 956, 975, 995, 1017, 1033, 1094, 1112, 1131, 1179, 1206, 1222, 1236, 1270, 1306, 1324, 1329, 1348, 1373, 1381, 1430, 1446, 1481, 1520, 1552, 1637, 1657, 1705, 3004, 3036, 3093, 3107, 3137, 3144, 3183, 3195, 3216, 3218, 3806
Zero-point energy: 117.5 kcal/mol
Entropy at 298.15 K (vibrations below 60 cm^-1 counted as 60): 442.8 J/(mol K)
Rotational constants (GHz): 2.856, 0.341, 0.329

**OCC/C=C\c1ccc(F)cc1, C10H11FO**

Vibrational wavenumbers, cm⁻¹: 46, 80, 87, 131, 156, 243, 274, 339, 380, 406, 420, 433, 436, 510, 562, 626, 651, 721, 761, 778, 837, 844, 866, 871, 912, 965, 1000, 1004, 1015, 1034, 1086, 1106, 1119, 1182, 1193, 1217, 1234, 1268, 1282, 1324, 1340, 1351, 1388, 1423, 1435, 1452, 1492, 1518, 1553, 1634, 1656, 1695, 3012, 3037, 3106, 3114, 3132, 3153, 3183, 3203, 3217, 3218, 3808
Zero-point energy: 118.0 kcal/mol
Entropy at 298.15 K (vibrations below 60 cm^-1 counted as 60): 433.6 J/(mol K)
Rotational constants (GHz): 2.002, 0.473, 0.407